**Geometry, calculated (gas phase, Å, at the energy minimum)**

NC[C@H]1CS[C@@](Cl)(C(=O)NCCO)C[C@@](O)([N+](=O)[O-])C1, C10H18ClN3O5S

38
NC[C@H]1CS[C@@](Cl)(C(=O)NCCO)C[C@@](O)([N+](=O)[O-])C1 C10H18ClN3O5S
N -3.707 0.384 3.425
C -3.341 0.074 2.047
C -1.988 0.696 1.699
C -0.896 0.109 2.623
S 0.019 -1.274 1.914
C 1.230 -0.375 0.929
Cl 2.724 -0.021 1.929
C 1.701 -1.333 -0.192
O 1.273 -2.466 -0.265
N 2.585 -0.803 -1.066
C 3.185 -1.623 -2.109
C 2.428 -1.519 -3.421
O 2.485 -0.207 -3.950
C 0.781 1.013 0.461
C -0.521 1.172 -0.332
O -0.807 2.520 -0.472
N -0.209 0.640 -1.757
O 0.431 1.408 -2.470
O -0.535 -0.486 -2.064
C -1.746 0.473 0.207
H -4.504 -0.164 3.715
H -3.975 1.356 3.507
H -3.255 -1.011 1.954
H -4.084 0.403 1.313
H -2.052 1.772 1.890
H -0.195 0.861 2.981
H -1.380 -0.295 3.511
H 3.032 0.064 -0.830
H 3.194 -2.657 -1.766
H 4.208 -1.282 -2.255
H 2.898 -2.181 -4.147
H 1.397 -1.844 -3.276
H 1.740 0.294 -3.605
H 0.659 1.644 1.337
H 1.581 1.465 -0.128
H -0.099 2.927 -0.985
H -1.662 -0.592 0.009
H -2.596 0.857 -0.360

Rotational constants (GHz): 0.447, 0.221, 0.183

FC[C@H](Cl)CBr, C3H5BrClF

11
FC[C@H](Cl)CBr C3H5BrClF
F 1.467 -0.860 1.005
C 0.468 -1.203 0.117
C -0.019 0.023 -0.616
Cl 1.289 0.662 -1.660
C -0.449 1.152 0.295
Br -2.036 0.639 1.297
H -0.354 -1.638 0.685
H 0.868 -1.932 -0.586
H -0.832 -0.265 -1.279
H 0.321 1.390 1.019
H -0.722 2.031 -0.276

Rotational constants (GHz): 3.239, 0.866, 0.734

CO/C=C\CCN, C5H11NO

18
CO/C=C\CCN C5H11NO
C 1.608 1.959 1.447
O 0.862 0.891 0.893
C -0.130 1.296 0.051
C -1.117 0.484 -0.331
C -1.264 -0.941 0.100
C -0.789 -1.921 -0.980
N 0.624 -1.825 -1.324
H 2.406 1.515 2.032
H 2.040 2.582 0.661
H 0.984 2.577 2.095
H -0.056 2.319 -0.301
H -1.828 0.890 -1.038
H -2.312 -1.148 0.330
H -0.688 -1.108 1.011
H -1.368 -1.763 -1.891
H -0.990 -2.941 -0.652
H 0.833 -0.875 -1.608
H 1.184 -1.989 -0.496

Rotational constants (GHz): 4.850, 1.426, 1.238

C[C@H]1[C@H](CS[C@H]2CCCS2)[C@@H]2SCC[C@H]2C[C@@H]1Sc1ccccc1, C20H28S4

52
C[C@H]1[C@H](CS[C@H]2CCCS2)[C@@H]2SCC[C@H]2C[C@@H]1Sc1ccccc1 C20H28S4
C -2.998 -0.258 0.194
C -1.585 -0.159 -0.385
C -0.557 -0.850 0.544
C 0.860 -0.297 0.373
S 1.073 1.341 1.116
C 1.308 0.856 2.849
C 2.692 0.282 3.144
C 3.624 1.470 3.321
C 2.932 2.397 4.310
S 1.162 2.355 3.872
C -0.642 -2.361 0.338
S 0.484 -3.381 1.353
C 0.820 -4.559 -0.007
C -0.216 -4.268 -1.090
C -0.381 -2.758 -1.107
C -1.510 -2.205 -1.960
C -1.597 -0.678 -1.839
S -0.275 0.010 -2.913
C -0.629 1.739 -2.773
C -1.798 2.265 -3.327
C -2.084 3.617 -3.194
C -1.198 4.457 -2.523
C -0.025 3.939 -1.988
C 0.260 2.582 -2.109
H -3.358 -1.286 0.234
H -3.700 0.318 -0.410
H -3.019 0.144 1.207
H -1.327 0.903 -0.410
H -0.869 -0.633 1.570
H 1.589 -0.977 0.814
H 1.112 -0.180 -0.680
H 0.515 0.163 3.127
H 3.012 -0.390 2.348
H 2.642 -0.293 4.072
H 4.608 1.171 3.682
H 3.747 1.978 2.364
H 3.054 2.045 5.334
H 3.282 3.424 4.243
H -1.658 -2.676 0.591
H 0.751 -5.572 0.381
H 1.829 -4.392 -0.380
H 0.103 -4.664 -2.055
H -1.169 -4.734 -0.829
H 0.568 -2.313 -1.427
H -2.454 -2.642 -1.620
H -1.389 -2.481 -3.010
H -2.531 -0.346 -2.297
H -2.473 1.612 -3.865
H -2.993 4.018 -3.622
H -1.422 5.509 -2.421
H 0.664 4.584 -1.462
H 1.164 2.176 -1.679

Rotational constants (GHz): 0.185, 0.159, 0.097

C[C@H]1[C@H](CS[C@@H]2CCCS2)[C@H]2SCC[C@H]2C[C@@H]1Sc1ccccc1, C20H28S4

52
C[C@H]1[C@H](CS[C@@H]2CCCS2)[C@H]2SCC[C@H]2C[C@@H]1Sc1ccccc1 C20H28S4
C 1.944 0.930 -1.093
C 1.253 -0.107 -0.213
C 0.851 -1.329 -1.061
C -0.170 -0.976 -2.150
S -1.782 -0.396 -1.563
C -1.596 1.417 -1.500
C -2.982 2.010 -1.254
C -3.674 2.065 -2.610
C -2.687 2.708 -3.579
S -1.018 2.190 -3.040
C 0.324 -2.508 -0.234
S 0.266 -4.043 -1.228
C 1.755 -4.766 -0.445
C 2.371 -3.665 0.410
C 1.196 -2.866 0.966
C 1.553 -1.637 1.791
C 2.150 -0.509 0.962
S 2.595 0.907 2.047
C 0.994 1.476 2.558
C 0.327 2.457 1.819
C -0.927 2.905 2.219
C -1.521 2.385 3.365
C -0.853 1.425 4.116
C 0.401 0.973 3.717
H 1.294 1.309 -1.879
H 2.292 1.777 -0.505
H 2.817 0.483 -1.574
H 0.337 0.311 0.217
H 1.749 -1.670 -1.591
H -0.389 -1.876 -2.725
H 0.206 -0.237 -2.857
H -0.899 1.686 -0.711
H -3.537 1.416 -0.526
H -2.861 3.018 -0.852
H -3.905 1.052 -2.938
H -4.604 2.631 -2.570
H -2.734 3.794 -3.535
H -2.845 2.389 -4.606
H -0.693 -2.285 0.094
H 1.447 -5.610 0.169
H 2.426 -5.125 -1.222
H 3.012 -3.029 -0.202
H 2.984 -4.084 1.209
H 0.618 -3.544 1.600
H 0.643 -1.266 2.270
H 2.246 -1.908 2.590
H 3.133 -0.804 0.578
H 0.798 2.867 0.936
H -1.436 3.663 1.640
H -2.496 2.734 3.675
H -1.305 1.027 5.014
H 0.930 0.234 4.302

Rotational constants (GHz): 0.199, 0.163, 0.109

C[C@H]1[C@@H](CS[C@H]2CCCS2)[C@H]2SCC[C@@H]2C[C@H]1Sc1ccccc1, C20H28S4

52
C[C@H]1[C@@H](CS[C@H]2CCCS2)[C@H]2SCC[C@@H]2C[C@H]1Sc1ccccc1 C20H28S4
C -1.444 0.192 -2.700
C -0.571 -0.629 -1.760
C 0.684 0.131 -1.275
C 0.409 1.474 -0.587
S 0.291 2.896 -1.703
C 1.971 3.557 -1.691
C 2.477 4.093 -0.356
C 3.986 4.233 -0.497
C 4.486 2.901 -1.046
S 3.247 2.378 -2.274
C 1.474 -0.836 -0.387
S 3.031 -0.200 0.330
C 2.810 -1.111 1.904
C 1.644 -2.072 1.689
C 0.658 -1.340 0.795
C -0.512 -2.157 0.279
C -1.391 -1.318 -0.650
S -2.424 -0.138 0.309
C -3.551 -1.292 1.038
C -4.528 -1.913 0.256
C -5.417 -2.811 0.833
C -5.350 -3.082 2.197
C -4.388 -2.455 2.981
C -3.486 -1.567 2.403
H -2.272 -0.415 -3.070
H -1.873 1.061 -2.204
H -0.862 0.545 -3.550
H -0.179 -1.473 -2.342
H 1.285 0.342 -2.160
H -0.524 1.467 -0.026
H 1.204 1.680 0.129
H 1.908 4.370 -2.416
H 2.252 3.380 0.438
H 1.980 5.033 -0.120
H 4.466 4.468 0.454
H 4.220 5.034 -1.201
H 5.454 2.983 -1.534
H 4.540 2.147 -0.262
H 1.740 -1.698 -1.007
H 3.736 -1.624 2.149
H 2.585 -0.397 2.695
H 1.993 -2.973 1.179
H 1.199 -2.371 2.639
H 0.269 -0.474 1.343
H -0.128 -3.015 -0.285
H -1.112 -2.554 1.100
H -2.114 -1.967 -1.148
H -4.590 -1.680 -0.798
H -6.169 -3.288 0.222
H -6.047 -3.775 2.645
H -4.333 -2.661 4.040
H -2.729 -1.081 3.003

Rotational constants (GHz): 0.363, 0.099, 0.088